Bond strengths, computed (isolated molecules, 298.15 K, some bonds left out, ±0.02 eV):

O=CCCc1ccc(C(F)(F)F)cc1:

bond: radicals formed | bond dissociation enthalpy (eV)
C-C: [CH2]C=O + [CH2]c1ccc(C(F)(F)F)cc1 | 3.074
C-C: [CH]=O + [CH2]Cc1ccc(C(F)(F)F)cc1 | 3.648
C-H: O=CC[CH]c1ccc(C(F)(F)F)cc1 + [H] | 3.828
C-H: O=[C]CCc1ccc(C(F)(F)F)cc1 + [H] | 3.879
C-H: O=C[CH]Cc1ccc(C(F)(F)F)cc1 + [H] | 3.937
C-C: [CH2]CC=O + FC(F)(F)c1cc[c]cc1 | 4.477
C-C: O=CCCc1cc[c]cc1 + F[C](F)F | 4.816
C-H: O=CCCc1[c]cc(C(F)(F)F)cc1 + [H] | 4.892
C-H: O=CCCc1c[c]c(C(F)(F)F)cc1 + [H] | 4.940
C-F: O=CCCc1ccc([C](F)F)cc1 + [F] | 5.185

CC(=O)c1ccc(C2CC2)nn1:

C-C: [CH3] + O=[C]c1ccc(C2CC2)nn1 | 3.874
C-H: [CH2]C(=O)c1ccc(C2CC2)nn1 + [H] | 4.146
C-C: C[C]=O + [c]1ccc(C2CC2)nn1 | 4.167
C-H: CC(=O)c1ccc([C]2CC2)nn1 + [H] | 4.384
C-H: CC(=O)c1ccc(C2[CH]C2)nn1 + [H] | 4.768
C-H: CC(=O)c1c[c]c(C2CC2)nn1 + [H] | 4.829
C-C: CC(=O)c1cc[c]nn1 + [CH]1CC1 | 4.914
C-H: CC(=O)c1[c]cc(C2CC2)nn1 + [H] | 4.923

CC(=O)c1cc(C(=O)O)on1:

C-C: [CH3] + O=[C]c1cc(C(=O)O)on1 | 3.882
C-H: [CH2]C(=O)c1cc(C(=O)O)on1 + [H] | 4.157
C-C: C[C]=O + O=C(O)c1c[c]no1 | 4.425
C-C: CC(=O)c1c[c]on1 + O=[C]O | 4.710
C-O: CC(=O)c1cc([C]=O)on1 + [OH] | 4.760
O-H: CC(=O)c1cc(C([O])=O)on1 + [H] | 4.851
C-H: CC(=O)c1[c]c(C(=O)O)on1 + [H] | 5.373

CN(C)COc1cccc(S)c1:

C-O: [CH2]N(C)C + [O]c1cccc(S)c1 | 2.741
S-H: CN(C)COc1cccc([S])c1 + [H] | 3.467
C-N: [CH3] + C[N]COc1cccc(S)c1 | 3.528
C-N: C[N]C + [CH2]Oc1cccc(S)c1 | 3.558
C-S: CN(C)COc1c[c]ccc1 + [SH] | 3.796
C-H: [CH2]N(C)COc1cccc(S)c1 + [H] | 4.081
C-H: CN(C)[CH]Oc1cccc(S)c1 + [H] | 4.082
C-O: CN(C)C[O] + Sc1c[c]ccc1 | 4.398
C-H: CN(C)COc1c[c]cc(S)c1 + [H] | 4.871
C-H: CN(C)COc1[c]c(S)ccc1 + [H] | 4.877
C-H: CN(C)COc1[c]ccc(S)c1 + [H] | 4.898
C-H: CN(C)COc1cc[c]c(S)c1 + [H] | 4.937

C=CCOC(=O)C(N)N:

C-N: C=CCOC(=O)[CH]N + [NH2] | 3.010
C-H: C=CCOC(=O)[C](N)N + [H] | 3.266
C-H: C=C[CH]OC(=O)C(N)N + [H] | 3.620
C-C: C=CCO[C]=O + N[CH]N | 3.690
C-O: C=CC[O] + NC(N)[C]=O | 4.308
C-C: [CH]=C + [CH2]OC(=O)C(N)N | 4.322
N-H: C=CCOC(=O)C([NH])N + [H] | 4.405
C-H: C=[C]COC(=O)C(N)N + [H] | 4.766
C-H: [CH]=CCOC(=O)C(N)N + [H] | 4.832